Computed conformers (gas phase, atoms numbered as in the SMILES, hydrogens last, ±0.1 kcal/mol)

**C#Cc1cc([C@@H](O)[C@@H]2CC[C@@H]3CCCC[C@H]32)ccc1C**

| conformer | shape | ΔE (kcal/mol) |
| --- | --- | --- |
| 1 | C4-C5-C6-O7 138°; C5-C6-O7-H24 -55°; C5-C6-C8-C9 174°; C10 on C11 equatorial; C8 on C16 equatorial | 0.00 |
| 2 | C4-C5-C6-O7 154°; C5-C6-O7-H24 -57°; C5-C6-C8-C9 -65°; C10 on C11 equatorial; C8 on C16 equatorial | 0.79 |
| 3 | C4-C5-C6-O7 -26°; C5-C6-O7-H24 -56°; C5-C6-C8-C9 -65°; C10 on C11 equatorial; C8 on C16 equatorial | 0.80 |
| 4 | C4-C5-C6-O7 141°; C5-C6-O7-H24 -54°; C5-C6-C8-C9 68°; C10 on C11 equatorial; C8 on C16 equatorial | 1.27 |

**C#Cc1cc([C@@H](O)[C@@H]2CC[C@H]3CCCC[C@@H]32)ccc1C**

| conformer | shape | ΔE (kcal/mol) |
| --- | --- | --- |
| 1 | C4-C5-C6-O7 158°; C5-C6-O7-H24 -57°; C5-C6-C8-C9 -66°; C10 on C11 equatorial; C8 on C16 equatorial | 0.00 |
| 2 | C4-C5-C6-O7 162°; C5-C6-O7-H24 -176°; C5-C6-C8-C9 -65°; C10 on C11 equatorial; C8 on C16 equatorial | 1.11 |
| 3 | C4-C5-C6-O7 115°; C5-C6-O7-H24 -47°; C5-C6-C8-C9 -174°; C10 on C11 equatorial; C8 on C16 equatorial | 1.23 |
| 4 | C4-C5-C6-O7 -64°; C5-C6-O7-H24 -44°; C5-C6-C8-C9 -173°; C10 on C11 equatorial; C8 on C16 equatorial | 1.37 |

**C#Cc1cc([C@@H](O)[C@@H]2CC[C@H]3CCCC[C@H]32)ccc1C**

| conformer | shape | ΔE (kcal/mol) |
| --- | --- | --- |
| 1 | C4-C5-C6-O7 133°; C5-C6-O7-H24 -53°; C5-C6-C8-C9 -178°; C10 on C11 axial; C8 on C16 equatorial | 0.00 |
| 2 | C4-C5-C6-O7 157°; C5-C6-O7-H24 -58°; C5-C6-C8-C9 -63°; C10 on C11 axial; C8 on C16 equatorial | 0.59 |
| 3 | C4-C5-C6-O7 165°; C5-C6-O7-H24 -178°; C5-C6-C8-C9 -60°; C10 on C11 axial; C8 on C16 equatorial | 1.22 |
| 4 | C4-C5-C6-O7 -34°; C5-C6-O7-H24 172°; C5-C6-C8-C9 67°; C10 on C11 axial; C8 on C16 equatorial | 1.48 |